**Reaction energies (computed, gas phase, 298.15 K, ±2 kJ/mol)**

reaction: reaction enthalpy (kJ/mol); Gibbs energy of reaction (kJ/mol); log10 K
CC(Cl)COC[N+](=O)[O-] + Cl → CCCOC[N+](=O)[O-] + ClCl: 126; 124; -21.7
CCC + COC[N+](=O)[O-] → CCCOC[N+](=O)[O-] + C: -35; -27; 4.7
CCC(Cl)OC[N+](=O)[O-] + Cl → CCCOC[N+](=O)[O-] + ClCl: 139; 136; -23.8
CCCOCN + 2 O → CCCOC[N+](=O)[O-] + 3 [H][H]: 450; 437; -76.6